## Conformers of O=C1O[C@H](C2CC2)C[C@H]1[N+](=O)[O-] (calculated, isolated molecules, atoms numbered as in the SMILES, hydrogens last, from a machine-learned potential, ±0.1 kcal/mol)

conformer,shape,energy above the lowest (kcal/mol)
1,O3-C4-C5-C6 84°; C8-C9-N10-O11 51°,0.00
2,O3-C4-C5-C6 -35°; C8-C9-N10-O11 -132°,0.73
3,O3-C4-C5-C6 149°; C8-C9-N10-O11 46°,0.89
4,O3-C4-C5-C6 -77°; C8-C9-N10-O11 -128°,1.43
5,O3-C4-C5-C6 -168°; C8-C9-N10-O11 -133°,1.78